# Reaction enthalpies from bond strengths, computed (isolated molecules, 298.15 K, bond dissociation enthalpies in kJ/mol, from a machine-learned potential, ±2 kJ/mol)

O=C=C(F)Cc1cccs1 + BrBr → Brc1cccs1 + O=C=C(F)CBr: ΔH -2.3 kJ/mol
  broken: C-C in O=C=C(F)Cc1cccs1 351.0, Br-Br in BrBr 192.5
  formed: C-Br in Brc1cccs1 350.0, C-Br in O=C=C(F)CBr 195.8